Calculated reaction enthalpies from bond strengths (gas phase, 298.15 K, bond dissociation enthalpies in kJ/mol, ±2 kJ/mol)

CSSCOC(F)(F)F + Cl → FC(F)(F)OCSSCCl + [H][H]
Broken: C-H in CSSCOC(F)(F)F 403, Cl-H in Cl 431
Formed: C-Cl in FC(F)(F)OCSSCCl 322, H-H in [H][H] 435
ΔH = 834 - 757 = 77 kJ/mol